Computed conformers of NS(=O)(=O)Cc1cnc(O)[nH]1 (gas phase, atoms numbered as in the SMILES, hydrogens last, ±0.1 kcal/mol)

| conformer | shape | energy above the lowest (kcal/mol) |
| --- | --- | --- |
| 1 | H12-N1-S2-O3 -177°; N1-S2-C5-C6 58°; S2-C5-C6-C7 -124°; N8-C9-O10-H17 0° | 0.00 |
| 2 | H12-N1-S2-O3 -6°; N1-S2-C5-C6 -62°; S2-C5-C6-C7 125°; N8-C9-O10-H17 -1° | 0.03 |
| 3 | H12-N1-S2-O3 129°; N1-S2-C5-C6 -175°; S2-C5-C6-C7 -127°; N8-C9-O10-H17 1° | 1.00 |
| 4 | H12-N1-S2-O3 6°; N1-S2-C5-C6 -60°; S2-C5-C6-C7 -112°; N8-C9-O10-H17 1° | 1.99 |